Relaxed molecules: computed positions (Å); atoms in no particular order

26
C11H14O
C 1.227 -0.865 3.000
H -1.738 -1.880 -2.542
C 1.478 2.491 1.670
C -1.184 -0.947 -2.416
C -1.459 -0.364 -1.060
H -0.767 0.363 0.806
C 1.650 1.723 0.598
C -1.574 0.002 -3.511
H 1.469 3.568 1.583
H 1.777 2.162 -0.384
H 2.669 -0.107 0.253
H -2.485 -0.149 -0.796
H -1.057 0.956 -3.521
H -2.757 0.480 -5.189
O 0.799 -0.303 -0.393
C -0.526 -0.064 -0.159
H 1.345 2.058 2.651
C 0.970 -1.469 4.304
H -3.048 -1.183 -4.438
C -2.509 -0.245 -4.427
C 1.441 -0.375 1.920
H -0.122 -1.181 -2.491
H 1.512 -0.938 5.084
H -0.091 -1.433 4.541
C 1.689 0.218 0.603
H 1.289 -2.510 4.315

Bonds of each atom but hydrogen, with their lengths:
C1: C18 1.460, C21 1.205
C3: C7 1.330, H9 1.081, H17 1.081
C4: H2 1.092, C5 1.501, C8 1.501, H22 1.090
C5: C4 1.501, H12 1.081, C16 1.331
C7: C3 1.330, H10 1.083, C25 1.506
C8: C4 1.501, H13 1.085, C20 1.332
O15: C16 1.367, C25 1.434
C16: C5 1.331, H6 1.082, O15 1.367
C18: C1 1.460, H23 1.088, H24 1.088, H26 1.089
C20: C8 1.332, H14 1.081, H19 1.082
C21: C1 1.205, C25 1.465
C25: C7 1.506, H11 1.090, O15 1.434, C21 1.465

Double bonds: C3=C7, C5=C16, C8=C20
Triple bond: C1#C21

SMILES: C=CC/C=C\O[C@H](C#CC)C=C

Atoms in the order of the SMILES: C20, C8, C4, C5, C16, O15, C25, C21, C1, C18, C7, C3

27
C10H16O
C -0.070 -1.498 -0.551
C 0.994 -0.690 -1.289
H 2.443 0.716 -0.440
C 0.924 0.088 1.024
H 0.515 0.153 -1.793
C -0.405 -0.596 0.637
H -0.954 -2.427 -2.288
H -0.655 3.762 1.127
H 1.027 4.081 0.647
H 1.535 -1.274 -2.035
H 2.607 -0.948 0.114
H -0.857 -1.140 1.465
C -2.280 -2.631 -0.687
H -1.117 0.163 0.306
C 1.885 -0.177 -0.160
H -0.252 4.016 -0.586
H -1.733 -0.935 -1.784
C -3.086 -3.274 -0.061
O 0.295 2.211 0.136
H 1.696 2.010 1.631
H 0.382 -2.425 -0.182
H 1.326 -0.359 1.935
H -3.802 -3.837 0.482
C -1.276 -1.857 -1.414
H 0.015 1.712 2.116
C 0.096 3.587 0.349
C 0.745 1.565 1.308

Bonds of each atom but hydrogen, with their lengths:
C1: C2 1.526, C6 1.529, H21 1.095, C24 1.526
C2: C1 1.526, H5 1.093, H10 1.091, C15 1.527
C4: C6 1.544, C15 1.548, H22 1.091, C27 1.515
C6: C1 1.529, C4 1.544, H12 1.089, H14 1.092
C13: C18 1.206, C24 1.461
C15: C2 1.527, H3 1.090, C4 1.548, H11 1.091
C18: C13 1.206, H23 1.060
O19: C26 1.407, C27 1.412
C24: C1 1.526, H7 1.092, C13 1.461, H17 1.094
C26: H8 1.095, H9 1.095, H16 1.086, O19 1.407
C27: C4 1.515, O19 1.412, H20 1.099, H25 1.099

Triple bond: C13#C18

SMILES: C#CC[C@H]1CC[C@@H](COC)C1

Atoms in the order of the SMILES: C18, C13, C24, C1, C2, C15, C4, C27, O19, C26, C6

28
C10H16OS
C -2.750 2.463 -1.859
H -1.588 -0.485 -1.599
H -1.036 3.230 -0.722
C -0.757 -0.285 -3.516
H 1.056 -3.108 2.737
H 1.793 -0.931 3.916
C -1.441 2.354 -1.216
H -2.992 1.795 -2.675
H -0.144 0.296 -4.192
C -0.243 0.186 0.814
H 3.337 -1.022 3.068
C -0.401 1.363 -1.682
O -2.608 1.823 -0.585
H -1.274 0.514 0.833
H 2.618 -3.157 1.919
C -0.975 0.111 -2.263
C 0.206 -0.724 1.684
C 1.607 -1.246 1.781
H -3.274 3.410 -1.833
H -1.177 -1.206 -3.892
C 1.602 -2.770 1.854
H -0.504 -1.110 2.410
H 0.220 1.863 -2.430
H 1.125 -3.205 0.975
S 0.795 0.995 -0.351
H 2.343 0.435 2.945
H 2.149 -0.940 0.883
C 2.314 -0.652 2.999

Bonds of each atom but hydrogen, with their lengths:
C1: C7 1.462, H8 1.082, O13 1.433, H19 1.083
C4: H9 1.082, C16 1.332, H20 1.080
C7: C1 1.462, H3 1.084, C12 1.510, O13 1.429
C10: H14 1.082, C17 1.337, S25 1.758
C12: C7 1.510, C16 1.495, H23 1.093, S25 1.827
O13: C1 1.433, C7 1.429
C16: H2 1.083, C4 1.332, C12 1.495
C17: C10 1.337, C18 1.498, H22 1.086
C18: C17 1.498, C21 1.526, H27 1.093, C28 1.528
C21: H5 1.092, H15 1.089, C18 1.526, H24 1.091
S25: C10 1.758, C12 1.827
C28: H6 1.091, H11 1.090, C18 1.528, H26 1.089

Double bonds: C4=C16, C10=C17

SMILES: C=C[C@H](S/C=C\C(C)C)[C@H]1CO1

Atoms in the order of the SMILES: C4, C16, C12, S25, C10, C17, C18, C28, C21, C7, C1, O13

28
C8H17NOSi
C 0.456 0.374 -1.969
O -1.380 -1.413 0.335
H 1.858 0.803 1.383
H 1.262 1.808 -3.420
H -0.172 0.987 -4.057
N -0.198 0.352 1.125
C -0.514 2.280 -2.232
C 0.100 1.543 -1.020
H 0.987 0.354 2.856
H 1.008 2.054 -0.693
H 0.708 1.927 2.116
C -0.807 1.253 0.156
H -0.336 -0.375 -1.962
H -1.798 -3.844 1.930
H 1.280 -1.819 1.931
H 0.389 -4.552 2.584
C -0.522 -0.968 1.092
H -1.071 2.179 0.672
H -0.031 -1.648 3.074
H 1.415 -0.121 -1.833
H -0.360 3.354 -2.309
C 0.196 -1.905 2.036
H -1.720 0.777 -0.193
H -0.020 -4.040 0.287
Si -0.361 -3.663 1.667
C 0.902 0.877 1.909
H -1.581 2.066 -2.308
C 0.309 1.355 -3.155

Bonds of each atom but hydrogen, with their lengths:
C1: C8 1.547, H13 1.090, H20 1.088, C28 1.546
O2: C17 1.228
N6: C12 1.457, C17 1.360, C26 1.449
C7: C8 1.546, H21 1.088, H27 1.091, C28 1.544
C8: C1 1.547, C7 1.546, H10 1.092, C12 1.513
C12: N6 1.457, C8 1.513, H18 1.092, H23 1.087
C17: O2 1.228, N6 1.360, C22 1.511
C22: H15 1.092, C17 1.511, H19 1.093, Si25 1.881
Si25: H14 1.472, H16 1.481, C22 1.881, H24 1.471
C26: H3 1.094, N6 1.449, H9 1.085, H11 1.088
C28: C1 1.546, H4 1.088, H5 1.086, C7 1.544

Double bond: O2=C17

SMILES: CN(CC1CCC1)C(=O)C[SiH3]

Atoms in the order of the SMILES: C26, N6, C12, C8, C7, C28, C1, C17, O2, C22, Si25